**Reaction enthalpies from bond strengths, calculated (gas phase, 298.15 K, bond dissociation enthalpies in kJ/mol, machine-learned potential, ±2 kJ/mol)**

CC(C)C(=O)CC(=O)C(C)C + O → CC(C)O + CC(C)C(=O)CC=O: ΔH 69.1 kJ/mol
  broken: C-C in CC(C)C(=O)CC(=O)C(C)C 347.1, O-H in O 496.4
  formed: C-O in CC(C)O 398.9, C-H in CC(C)C(=O)CC=O 375.5

CC(C)C(=O)CC(=O)CO + F → CC(C)C(=O)F + CC(=O)CO: ΔH -19.3 kJ/mol
  broken: C-C in CC(C)C(=O)CC(=O)CO 322.3, F-H in F 570.3
  formed: C-F in CC(C)C(=O)F 508.5, C-H in CC(=O)CO 403.4

CC(C)C(=O)CC(=O)c1ccc(Cl)cc1 + N → CC(C)C(=O)CN + O=Cc1ccc(Cl)cc1: ΔH 58.5 kJ/mol
  broken: C-C in CC(C)C(=O)CC(=O)c1ccc(Cl)cc1 327.7, N-H in N 448.6
  formed: C-N in CC(C)C(=O)CN 336.7, C-H in O=Cc1ccc(Cl)cc1 381.1

CCC(=O)CC(=O)C(F)F + Cl → O=C(Cl)C(F)F + CCC(C)=O: ΔH 17.0 kJ/mol
  broken: C-C in CCC(=O)CC(=O)C(F)F 335.9, Cl-H in Cl 431.1
  formed: C-Cl in O=C(Cl)C(F)F 346.7, C-H in CCC(C)=O 403.3

CN(C)C(=O)CC(=O)CCl + CCl → CC(=O)N(C)C + O=C(CCl)CCl: ΔH 9.5 kJ/mol
  broken: C-C in CN(C)C(=O)CC(=O)CCl 331.1, C-Cl in CCl 349.7
  formed: C-C in CC(=O)N(C)C 358.3, C-Cl in O=C(CCl)CCl 313.0